Isomers of C10H18O2 (computed, gas phase, 298.15 K, ±0.9 kJ/mol):

| isomer | ΔH relative to the lowest isomer listed (kJ/mol) |
| --- | --- |
| COC(=O)[C@@H]1CC[C@@H](C(C)C)C1 | 0.7 |
| COC(=O)[C@@H]1CC[C@H](C(C)C)C1 | 0.0 |